Conformers of C#C/C=C/C(=O)Cc1ccncc1, computed (gas phase, atoms numbered as in the SMILES, hydrogens last, machine-learned potential, ±0.4 kJ/mol)

conformer,shape,relative energy (kJ/mol)
1,C3-C4-C5-O6 1°; C4-C5-C7-C8 -68°; C5-C7-C8-C9 -63°,0.00
2,C3-C4-C5-O6 0°; C4-C5-C7-C8 -64°; C5-C7-C8-C9 120°,0.04
3,C3-C4-C5-O6 -177°; C4-C5-C7-C8 -78°; C5-C7-C8-C9 -50°,1.13
4,C3-C4-C5-O6 -2°; C4-C5-C7-C8 -176°; C5-C7-C8-C9 109°,2.87